## Conformers (calculated, isolated molecules, atoms numbered as in the SMILES, hydrogens last, from a machine-learned potential, ±0.1 kcal/mol)

### CC1(C)CSCC[C@H]1NC=O

conformer: shape | relative energy (kcal/mol)
1: C7-C8-N9-C10 -125°; C8-N9-C10-O11 -3°; C1 on C2 axial; C3 on C2 equatorial; N9 on C8 equatorial | 0.00
2: C7-C8-N9-C10 -84°; C8-N9-C10-O11 -1°; C1 on C2 axial; C3 on C2 equatorial; N9 on C8 axial | 1.55
3: C7-C8-N9-C10 -129°; C8-N9-C10-O11 -177°; C1 on C2 axial; C3 on C2 equatorial; N9 on C8 equatorial | 1.58
4: C7-C8-N9-C10 -127°; C8-N9-C10-O11 -175°; C1 on C2 equatorial; C3 on C2 axial; N9 on C8 axial | 2.66

### CC1(C)SC[C@H]2CCC[C@H]([Si](C)(C)C)C[C@H]21

1: C9-C10-Si11-C12 171° | 0.00
2: C9-C10-Si11-C12 -54° | 1.31
3: C9-C10-Si11-C12 -179° | 2.20

### CC1(C)SC[C@H]2CCC[C@H]([Si](C)(C)C)C[C@@H]21

1: C9-C10-Si11-C12 -177° | 0.00
2: C9-C10-Si11-C12 -178° | 2.19

### CC1(C)SC[C@H]2CCC[C@@H]([Si](C)(C)C)C[C@H]21

1: C9-C10-Si11-C12 67° | 0.00
2: C9-C10-Si11-C12 74° | 2.07
3: C9-C10-Si11-C12 -47° | 2.25
4: C9-C10-Si11-C12 -59° | 2.78
5: C9-C10-Si11-C12 -174° | 3.88

### CC1(C)SC[C@H]2CCC[C@@H]([Si](C)(C)C)C[C@@H]21

1: C9-C10-Si11-C12 -57° | 0.00
2: C9-C10-Si11-C12 -65° | 1.92
3: C9-C10-Si11-C12 -173° | 2.64
4: C9-C10-Si11-C12 175° | 2.77

### CC1(/C=C/[C@H](C[C@H]2C[C@H](Br)NCO2)O[Si](C)(C)C)CCC1

1: C1-C2-C3-C4 115°; C3-C4-C5-C6 -126°; C4-C5-C6-C7 83°; C5-C6-C7-C8 -66°; C4-C5-O14-Si15 -121°; C6 on C7 equatorial; Br10 on C9 axial | 0.00
2: C1-C2-C3-C4 -116°; C3-C4-C5-C6 -119°; C4-C5-C6-C7 162°; C5-C6-C7-C8 -65°; C4-C5-O14-Si15 -108°; C6 on C7 equatorial; Br10 on C9 axial | 0.75
3: C1-C2-C3-C4 113°; C3-C4-C5-C6 -11°; C4-C5-C6-C7 -71°; C5-C6-C7-C8 146°; C4-C5-O14-Si15 -146°; C6 on C7 equatorial; Br10 on C9 axial | 3.80
4: C1-C2-C3-C4 -128°; C3-C4-C5-C6 -118°; C4-C5-C6-C7 180°; C5-C6-C7-C8 177°; C4-C5-O14-Si15 -95° | 4.50
5: C1-C2-C3-C4 -129°; C3-C4-C5-C6 -119°; C4-C5-C6-C7 177°; C5-C6-C7-C8 173°; C4-C5-O14-Si15 -98° | 5.68